## Conformers, calculated (gas phase, atoms numbered as in the SMILES, hydrogens last, ±0.1 kcal/mol)

### C=C(C)C[C@@H](C=O)C(=C)C

conformer,shape,energy above the lowest (kcal/mol)
1,C1-C2-C4-C5 123°; C2-C4-C5-C6 180°; C4-C5-C6-O7 2°; C4-C5-C8-C9 128°,0.00
2,C1-C2-C4-C5 -2°; C2-C4-C5-C6 173°; C4-C5-C6-O7 10°; C4-C5-C8-C9 145°,0.56
3,C1-C2-C4-C5 3°; C2-C4-C5-C6 67°; C4-C5-C6-O7 -142°; C4-C5-C8-C9 -20°,0.70
4,C1-C2-C4-C5 -103°; C2-C4-C5-C6 76°; C4-C5-C6-O7 22°; C4-C5-C8-C9 131°,1.00
5,C1-C2-C4-C5 123°; C2-C4-C5-C6 176°; C4-C5-C6-O7 127°; C4-C5-C8-C9 125°,1.22

### C=C(C)C[C@@H](C=O)C(=O)OC

conformer,shape,energy above the lowest (kcal/mol)
1,C1-C2-C4-C5 115°; C2-C4-C5-C6 179°; C4-C5-C6-O7 -28°; C4-C5-C8-O9 -79°; C5-C8-O10-C11 -175°,0.00
2,C1-C2-C4-C5 117°; C2-C4-C5-C6 -176°; C4-C5-C6-O7 -11°; C4-C5-C8-O9 114°; C5-C8-O10-C11 177°,0.08
3,C1-C2-C4-C5 -123°; C2-C4-C5-C6 56°; C4-C5-C6-O7 -114°; C4-C5-C8-O9 -82°; C5-C8-O10-C11 -177°,0.32
4,C1-C2-C4-C5 106°; C2-C4-C5-C6 167°; C4-C5-C6-O7 125°; C4-C5-C8-O9 -32°; C5-C8-O10-C11 175°,0.51
5,C1-C2-C4-C5 5°; C2-C4-C5-C6 66°; C4-C5-C6-O7 -138°; C4-C5-C8-O9 84°; C5-C8-O10-C11 178°,1.12

### C=C(C)C[C@@H](C=O)C1CC1

conformer,shape,energy above the lowest (kcal/mol)
1,C1-C2-C4-C5 -120°; C2-C4-C5-C6 56°; C4-C5-C6-O7 -123°; C4-C5-C8-C9 159°,0.00
2,C1-C2-C4-C5 4°; C2-C4-C5-C6 66°; C4-C5-C6-O7 -135°; C4-C5-C8-C9 158°,0.19
3,C1-C2-C4-C5 114°; C2-C4-C5-C6 179°; C4-C5-C6-O7 -112°; C4-C5-C8-C9 97°,0.62
4,C1-C2-C4-C5 119°; C2-C4-C5-C6 85°; C4-C5-C6-O7 15°; C4-C5-C8-C9 83°,0.77
5,C1-C2-C4-C5 86°; C2-C4-C5-C6 -79°; C4-C5-C6-O7 -16°; C4-C5-C8-C9 82°,1.32

### C=C(C)C[C@@H](C=O)C1CCC1

conformer,shape,energy above the lowest (kcal/mol)
1,C1-C2-C4-C5 5°; C2-C4-C5-C6 66°; C4-C5-C6-O7 -140°; C4-C5-C8-C9 173°,0.00
2,C1-C2-C4-C5 -116°; C2-C4-C5-C6 -76°; C4-C5-C6-O7 130°; C4-C5-C8-C9 165°,0.41
3,C1-C2-C4-C5 -112°; C2-C4-C5-C6 65°; C4-C5-C6-O7 115°; C4-C5-C8-C9 67°,0.72
4,C1-C2-C4-C5 118°; C2-C4-C5-C6 167°; C4-C5-C6-O7 115°; C4-C5-C8-C9 70°,0.75
5,C1-C2-C4-C5 6°; C2-C4-C5-C6 63°; C4-C5-C6-O7 -149°; C4-C5-C8-C9 -69°,1.22

### C=C(C)C[C@@H](C=O)CC#N

conformer,shape,energy above the lowest (kcal/mol)
1,C1-C2-C4-C5 -112°; C2-C4-C5-C6 -74°; C4-C5-C6-O7 132°; C4-C5-C8-C9 58°,0.00
2,C1-C2-C4-C5 113°; C2-C4-C5-C6 175°; C4-C5-C6-O7 134°; C4-C5-C8-C9 -52°,0.40
3,C1-C2-C4-C5 -111°; C2-C4-C5-C6 68°; C4-C5-C6-O7 122°; C4-C5-C8-C9 64°,0.70
4,C1-C2-C4-C5 115°; C2-C4-C5-C6 173°; C4-C5-C6-O7 110°; C4-C5-C8-C9 169°,0.92
5,C1-C2-C4-C5 14°; C2-C4-C5-C6 -65°; C4-C5-C6-O7 139°; C4-C5-C8-C9 58°,1.17

### C=C(C)C[C@@H](C=O)CN

conformer,shape,energy above the lowest (kcal/mol)
1,C1-C2-C4-C5 110°; C2-C4-C5-C6 170°; C4-C5-C6-O7 128°; C4-C5-C8-N9 -59°; C5-C8-N9-H21 -76°,0.00
2,C1-C2-C4-C5 -9°; C2-C4-C5-C6 162°; C4-C5-C6-O7 121°; C4-C5-C8-N9 172°; C5-C8-N9-H21 75°,0.71
3,C1-C2-C4-C5 -11°; C2-C4-C5-C6 161°; C4-C5-C6-O7 130°; C4-C5-C8-N9 -60°; C5-C8-N9-H21 -77°,0.73
4,C1-C2-C4-C5 120°; C2-C4-C5-C6 178°; C4-C5-C6-O7 128°; C4-C5-C8-N9 -57°; C5-C8-N9-H21 62°,0.84
5,C1-C2-C4-C5 4°; C2-C4-C5-C6 65°; C4-C5-C6-O7 -148°; C4-C5-C8-N9 173°; C5-C8-N9-H21 55°,1.27